# Reaction thermochemistry, computed (gas phase, 298.15 K, ±4 kJ/mol)

reaction	type	reaction enthalpy (kJ/mol)	Gibbs energy of reaction (kJ/mol)
CCc1cc2ccc(C(C)(C)C)cc2o1 + C -> CC + Cc1cc2ccc(C(C)(C)C)cc2o1	exchange of groups with methane	10.5	6.4